# Calculated conformers (gas phase, atoms numbered as in the SMILES, hydrogens last, ±0.4 kJ/mol)

## CC(C)(C)C[C@@H](O)COS(C)(=O)=O

| conformer | shape | ΔE (kJ/mol) |
| --- | --- | --- |
| 1 | C1-C2-C5-C6 164°; C2-C5-C6-O7 58°; C5-C6-O7-H26 158°; C5-C6-C8-O9 -60°; C6-C8-O9-S10 -89°; hydrogen bond O7-H···O13 2.17 Å | 0.0 |
| 2 | C1-C2-C5-C6 60°; C2-C5-C6-O7 77°; C5-C6-O7-H26 179°; C5-C6-C8-O9 -177°; C6-C8-O9-S10 171° | 3.2 |
| 3 | C1-C2-C5-C6 -77°; C2-C5-C6-O7 61°; C5-C6-O7-H26 157°; C5-C6-C8-O9 159°; C6-C8-O9-S10 101°; hydrogen bond O7-H···O12 1.96 Å | 4.1 |
| 4 | C1-C2-C5-C6 60°; C2-C5-C6-O7 76°; C5-C6-O7-H26 172°; C5-C6-C8-O9 -178°; C6-C8-O9-S10 -176° | 4.8 |
| 5 | C1-C2-C5-C6 79°; C2-C5-C6-O7 169°; C5-C6-O7-H26 62°; C5-C6-C8-O9 -45°; C6-C8-O9-S10 -86°; hydrogen bond O7-H···O12 2.01 Å | 4.9 |

## Cc1cnc(C(=O)Oc2ccc3[nH]nnc3c2)n1C(F)(F)F

| conformer | shape | ΔE (kJ/mol) |
| --- | --- | --- |
| 1 | N4-C5-C6-O7 152°; C5-C6-O8-C9 175°; C6-O8-C9-C10 61°; C5-N18-C19-F20 80° | 0.0 |
| 2 | N4-C5-C6-O7 177°; C5-C6-O8-C9 179°; C6-O8-C9-C10 66°; C5-N18-C19-F20 63° | 0.3 |
| 3 | N4-C5-C6-O7 43°; C5-C6-O8-C9 -178°; C6-O8-C9-C10 -66°; C5-N18-C19-F20 150° | 4.7 |
| 4 | N4-C5-C6-O7 132°; C5-C6-O8-C9 -28°; C6-O8-C9-C10 126°; C5-N18-C19-F20 -33° | 11.5 |

## CC(=O)NCNC(=O)[C@@H](F)CN

| conformer | shape | ΔE (kJ/mol) |
| --- | --- | --- |
| 1 | C1-C2-N4-C5 -170°; C2-N4-C5-N6 66°; N4-C5-N6-C7 65°; C5-N6-C7-O8 15°; N6-C7-C9-F10 -4° | 0.0 |
| 2 | C1-C2-N4-C5 -174°; C2-N4-C5-N6 73°; N4-C5-N6-C7 70°; C5-N6-C7-O8 5°; N6-C7-C9-F10 2° | 4.6 |
| 3 | C1-C2-N4-C5 -171°; C2-N4-C5-N6 70°; N4-C5-N6-C7 71°; C5-N6-C7-O8 6°; N6-C7-C9-F10 -4°; hydrogen bond N12-H···O8 2.27 Å | 6.3 |
| 4 | C1-C2-N4-C5 -173°; C2-N4-C5-N6 72°; N4-C5-N6-C7 71°; C5-N6-C7-O8 5°; N6-C7-C9-F10 9°; hydrogen bond N12-H···O8 2.24 Å | 6.6 |
| 5 | C1-C2-N4-C5 -173°; C2-N4-C5-N6 77°; N4-C5-N6-C7 66°; C5-N6-C7-O8 5°; N6-C7-C9-F10 -162°; hydrogen bond N6-H···N12 2.06 Å | 17.7 |

## CN(C)[C@H]1CC[C@@H](Cl)CC1

| conformer | shape | ΔE (kJ/mol) |
| --- | --- | --- |
| 1 | C1-N2-C4-C5 -72°; N2 on C4 equatorial; Cl8 on C7 axial | 0.0 |
| 2 | C1-N2-C4-C5 -180°; N2 on C4 equatorial; Cl8 on C7 axial | 1.4 |
| 3 | C1-N2-C4-C5 -52°; N2 on C4 axial; Cl8 on C7 equatorial | 18.8 |
| 4 | C1-N2-C4-C5 70° | 22.6 |
| 5 | C1-N2-C4-C5 -53° | 23.9 |